Computed enthalpies of isomers (gas phase, 298.15 K)

C7H9F3O2 (±0.9 kJ/mol)

| isomer | ΔH relative to the lowest isomer listed (kJ/mol) |
| --- | --- |
| CC[C@H](C=O)/C=C\OC(F)(F)F | 0.0 |
| CC[C@H](C=O)/C=C/OC(F)(F)F | 3.5 |

C5H12N2O3Si (±0.9 kJ/mol)

| isomer | ΔH relative to the lowest isomer listed (kJ/mol) |
| --- | --- |
| C[Si](C)(C)C/C(=N\O)[N+](=O)[O-] | 0.0 |
| C[Si](C)(C)C/C(=N/O)[N+](=O)[O-] | 10.3 |

C7H9ClN3OP (±2 kJ/mol)

| isomer | ΔH relative to the lowest isomer listed (kJ/mol) |
| --- | --- |
| CP(C)c1c(Cl)ncnc1C(N)=O | 0.0 |
| CP(C)NC(=O)c1cnncc1Cl | 81.6 |

C12H16OS (±1 kJ/mol)

| isomer | ΔH relative to the lowest isomer listed (kJ/mol) |
| --- | --- |
| CC(C)(C)CC(=O)/C=C/c1cccs1 | 0.0 |
| CC(C)(C)CC(=O)/C=C\c1cccs1 | 18.2 |

C5H8BrNO2 (±0.8 kJ/mol)

| isomer | ΔH relative to the lowest isomer listed (kJ/mol) |
| --- | --- |
| NCC(=O)/C=C\[C@H](O)Br | 0.0 |
| NCC(=O)/C=C/[C@H](O)Br | 5.0 |

C9H12N2O (±2 kJ/mol)

| isomer | ΔH relative to the lowest isomer listed (kJ/mol) |
| --- | --- |
| CC(C)c1ccc(C(N)=O)cn1 | 0.0 |
| CC(C)c1ncccc1C(N)=O | 7.6 |
| NCc1cccc(CC(N)=O)c1 | 9.2 |
| Cc1cc(C=O)nc(N(C)C)c1 | 97.1 |
| CC(C)(C)c1cnc(C=O)nc1 | 103.4 |
| c1ncc2c(n1)CCCCOC2 | 126.3 |
| COCC(=N)c1ccc(N)cc1 | 138.8 |
| OCC[C@H]1Cc2ccnnc2C1 | 174.4 |
| CN(C)c1ncccc1[C@H]1CO1 | 232.5 |
| Cc1ccc(C[C@H](N)N=O)cc1 | 257.4 |
| C=C[C@H](C#CC)N/C=C\C(N)=O | 266.5 |
| C#CCC/N=C(\CCC#N)OC | 310.5 |

C12H10BrClN4S4 (±1.3 kJ/mol)

| isomer | ΔH relative to the lowest isomer listed (kJ/mol) |
| --- | --- |
| N[C@H]1c2snnc2S[C@@H]1S[C@H]1C[C@@H](Cl)c2cc(Br)nc(S)c21 | 0.0 |
| N[C@H]1c2snnc2S[C@H]1S[C@@H]1C[C@@H](Cl)c2cc(Br)nc(S)c21 | 1.3 |
| N[C@H]1c2snnc2S[C@H]1S[C@H]1C[C@H](Cl)c2cc(Br)nc(S)c21 | 5.9 |
| N[C@H]1c2snnc2S[C@H]1S[C@H]1C[C@@H](Cl)c2cc(Br)nc(S)c21 | 11.0 |

C3H5NOS2 (±1.4 kJ/mol)

| isomer | ΔH relative to the lowest isomer listed (kJ/mol) |
| --- | --- |
| O=C(CS)/N=C/S | 0.0 |
| O=C1N[C@H](S)[C@H]1S | 0.3 |
| C[S@](=O)CN=C=S | 78.0 |